Electron affinities of radicals (calculated, isolated molecules, 298.15 K, ±1.8 kJ/mol):

radical: anion | electron affinity (kJ/mol)
[NH]CC#CCS: [NH-]CC#CCS | 103.6
C=CCC(C)[CH]C#N: C=CCC(C)[CH-]C#N | 147.7
NCC#CC[S]: NCC#CC[S-] | 222.5
Fc1nccc([S])n1: Fc1nccc([S-])n1 | 327.7